Conformers, calculated (gas phase, atoms numbered as in the SMILES, hydrogens last, ±0.4 kJ/mol):

O=C(Nc1cncc(NC/C=N\O)c1)c1snnc1CO

| conformer | shape | energy above the lowest (kJ/mol) |
| --- | --- | --- |
| 1 | O1-C2-N3-C4 4°; C2-N3-C4-C5 -3°; C7-C8-N9-C10 -172°; C8-N9-C10-C11 -78°; N9-C10-C11-N12 121°; hydrogen bond N3-H···O21 2.05 Å; hydrogen bond O13-H···O21 2.12 Å | 0.00 |
| 2 | O1-C2-N3-C4 -3°; C2-N3-C4-C5 179°; C7-C8-N9-C10 -18°; C8-N9-C10-C11 -178°; N9-C10-C11-N12 67°; hydrogen bond N3-H···O21 1.90 Å; hydrogen bond N9-H···O13 2.29 Å | 5.18 |
| 3 | O1-C2-N3-C4 0°; C2-N3-C4-C5 4°; C7-C8-N9-C10 -165°; C8-N9-C10-C11 -82°; N9-C10-C11-N12 171°; hydrogen bond N3-H···O21 1.89 Å | 6.18 |
| 4 | O1-C2-N3-C4 0°; C2-N3-C4-C5 0°; C7-C8-N9-C10 -165°; C8-N9-C10-C11 178°; N9-C10-C11-N12 -68°; hydrogen bond N3-H···O21 1.91 Å | 10.38 |
| 5 | O1-C2-N3-C4 1°; C2-N3-C4-C5 7°; C7-C8-N9-C10 -161°; C8-N9-C10-C11 62°; N9-C10-C11-N12 63°; hydrogen bond O21-H···O1 1.98 Å | 19.11 |

O=C(Nc1cncc(NO)c1)c1ccn(C(=O)O)n1

| conformer | shape | energy above the lowest (kJ/mol) |
| --- | --- | --- |
| 1 | O1-C2-N3-C4 -1°; C2-N3-C4-C5 -180°; C7-C8-N9-O10 -27°; C8-N9-O10-H24 122°; O1-C2-C12-C13 0°; hydrogen bond O18-H···N19 2.01 Å | 0.00 |
| 2 | O1-C2-N3-C4 -1°; C2-N3-C4-C5 179°; C7-C8-N9-O10 -28°; C8-N9-O10-H24 122°; O1-C2-C12-C13 0° | 5.85 |
| 3 | O1-C2-N3-C4 -1°; C2-N3-C4-C5 180°; C7-C8-N9-O10 -28°; C8-N9-O10-H24 122°; O1-C2-C12-C13 0° | 10.22 |
| 4 | O1-C2-N3-C4 1°; C2-N3-C4-C5 174°; C7-C8-N9-O10 152°; C8-N9-O10-H24 120°; O1-C2-C12-C13 0° | 10.38 |
| 5 | O1-C2-N3-C4 0°; C2-N3-C4-C5 2°; C7-C8-N9-O10 158°; C8-N9-O10-H24 124°; O1-C2-C12-C13 0° | 10.46 |

O=C(Nc1cncc2cc[nH]c12)n1nnc(Cl)n1

| conformer | shape | energy above the lowest (kJ/mol) |
| --- | --- | --- |
| 1 | O1-C2-N3-C4 0°; C2-N3-C4-C5 -180°; O1-C2-N13-N14 0°; hydrogen bond N3-H···N18 2.13 Å; hydrogen bond N11-H···O1 1.90 Å | 0.00 |
| 2 | O1-C2-N3-C4 0°; C2-N3-C4-C5 180°; O1-C2-N13-N14 180°; hydrogen bond N3-H···N14 2.13 Å; hydrogen bond N11-H···O1 1.91 Å | 0.79 |
| 3 | O1-C2-N3-C4 0°; C2-N3-C4-C5 1°; O1-C2-N13-N14 179°; hydrogen bond N3-H···N14 2.11 Å | 22.68 |
| 4 | O1-C2-N3-C4 0°; C2-N3-C4-C5 1°; O1-C2-N13-N14 0°; hydrogen bond N3-H···N18 2.11 Å | 23.24 |

O=C(Nc1cnccc1C(F)(F)F)c1nnno1

| conformer | shape | energy above the lowest (kJ/mol) |
| --- | --- | --- |
| 1 | O1-C2-N3-C4 0°; C2-N3-C4-C5 -3°; C8-C9-C10-F11 -122°; O1-C2-C14-N15 -179° | 0.00 |
| 2 | O1-C2-N3-C4 6°; C2-N3-C4-C5 121°; C8-C9-C10-F11 160°; O1-C2-C14-N15 -175° | 14.69 |
| 3 | O1-C2-N3-C4 0°; C2-N3-C4-C5 0°; C8-C9-C10-F11 59°; O1-C2-C14-N15 0° | 21.30 |
| 4 | O1-C2-N3-C4 170°; C2-N3-C4-C5 -51°; C8-C9-C10-F11 -5°; O1-C2-C14-N15 131° | 22.56 |
| 5 | O1-C2-N3-C4 -5°; C2-N3-C4-C5 -121°; C8-C9-C10-F11 78°; O1-C2-C14-N15 -5° | 28.09 |